# Conformers, calculated (gas phase, atoms numbered as in the SMILES, hydrogens last, ±0.1 kcal/mol)

## CO[C@H](N)C(=O)O

{"conformer": "1", "shape": "C1-O2-C3-N4 -68°; O2-C3-N4-H12 -78°; O2-C3-C5-O6 170°; C3-C5-O7-H14 4°; hydrogen bond O7-H···O2 1.89 Å", "relative_energy_kcal_per_mol": 0.00}
{"conformer": "2", "shape": "C1-O2-C3-N4 48°; O2-C3-N4-H12 -142°; O2-C3-C5-O6 151°; C3-C5-O7-H14 7°; hydrogen bond N4-H···O6 2.23 Å; hydrogen bond O7-H···O2 2.01 Å", "relative_energy_kcal_per_mol": 0.37}
{"conformer": "3", "shape": "C1-O2-C3-N4 -161°; O2-C3-N4-H12 51°; O2-C3-C5-O6 86°; C3-C5-O7-H14 178°", "relative_energy_kcal_per_mol": 0.48}
{"conformer": "4", "shape": "C1-O2-C3-N4 -160°; O2-C3-N4-H12 70°; O2-C3-C5-O6 -30°; C3-C5-O7-H14 -8°; hydrogen bond O7-H···N4 2.00 Å", "relative_energy_kcal_per_mol": 0.65}
{"conformer": "5", "shape": "C1-O2-C3-N4 60°; O2-C3-N4-H12 -144°; O2-C3-C5-O6 138°; C3-C5-O7-H14 -178°", "relative_energy_kcal_per_mol": 1.33}

## CO[C@H](NC#N)C(=O)O

{"conformer": "1", "shape": "C1-O2-C3-N4 -68°; O2-C3-N4-C5 113°; O2-C3-C7-O8 111°; C3-C7-O9-H15 178°", "relative_energy_kcal_per_mol": 0.00}
{"conformer": "2", "shape": "C1-O2-C3-N4 -68°; O2-C3-N4-C5 96°; O2-C3-C7-O8 151°; C3-C7-O9-H15 11°; hydrogen bond O9-H···O2 1.97 Å", "relative_energy_kcal_per_mol": 0.05}
{"conformer": "3", "shape": "C1-O2-C3-N4 61°; O2-C3-N4-C5 81°; O2-C3-C7-O8 128°; C3-C7-O9-H15 -179°", "relative_energy_kcal_per_mol": 0.57}
{"conformer": "4", "shape": "C1-O2-C3-N4 50°; O2-C3-N4-C5 79°; O2-C3-C7-O8 146°; C3-C7-O9-H15 7°; hydrogen bond O9-H···O2 2.11 Å", "relative_energy_kcal_per_mol": 0.90}
{"conformer": "5", "shape": "C1-O2-C3-N4 -67°; O2-C3-N4-C5 -55°; O2-C3-C7-O8 175°; C3-C7-O9-H15 4°; hydrogen bond O9-H···O2 1.95 Å", "relative_energy_kcal_per_mol": 1.74}

## CO[C@H](NC1CCC1)C(=O)O

{"conformer": "1", "shape": "C1-O2-C3-N4 47°; O2-C3-N4-C5 85°; C3-N4-C5-C6 177°; O2-C3-C9-O10 155°; C3-C9-O11-H24 6°; hydrogen bond N4-H···O10 2.24 Å; hydrogen bond O11-H···O2 2.01 Å", "relative_energy_kcal_per_mol": 0.00}
{"conformer": "2", "shape": "C1-O2-C3-N4 50°; O2-C3-N4-C5 87°; C3-N4-C5-C6 -79°; O2-C3-C9-O10 153°; C3-C9-O11-H24 6°; hydrogen bond N4-H···O10 2.23 Å; hydrogen bond O11-H···O2 2.02 Å", "relative_energy_kcal_per_mol": 0.81}
{"conformer": "3", "shape": "C1-O2-C3-N4 -169°; O2-C3-N4-C5 65°; C3-N4-C5-C6 69°; O2-C3-C9-O10 -109°; C3-C9-O11-H24 -180°", "relative_energy_kcal_per_mol": 1.05}
{"conformer": "4", "shape": "C1-O2-C3-N4 59°; O2-C3-N4-C5 80°; C3-N4-C5-C6 71°; O2-C3-C9-O10 147°; C3-C9-O11-H24 -177°", "relative_energy_kcal_per_mol": 1.09}